**Calculated conformers of Cc1nnc(S)c(CN)c1O (isolated molecules, atoms numbered as in the SMILES, hydrogens last, ±0.4 kJ/mol)**

| conformer | shape | relative energy (kJ/mol) |
| --- | --- | --- |
| 1 | N4-C5-S6-H15 -2°; C5-C7-C8-N9 -147°; C7-C8-N9-H18 73°; C7-C10-O11-H20 -13°; hydrogen bond O11-H···N9 1.80 Å | 0.00 |
| 2 | N4-C5-S6-H15 1°; C5-C7-C8-N9 80°; C7-C8-N9-H18 -58°; C7-C10-O11-H20 -179° | 24.70 |
| 3 | N4-C5-S6-H15 -2°; C5-C7-C8-N9 -87°; C7-C8-N9-H18 -60°; C7-C10-O11-H20 179° | 24.79 |
| 4 | N4-C5-S6-H15 -2°; C5-C7-C8-N9 -80°; C7-C8-N9-H18 -54°; C7-C10-O11-H20 2° | 28.72 |
| 5 | N4-C5-S6-H15 -154°; C5-C7-C8-N9 -68°; C7-C8-N9-H18 -180°; C7-C10-O11-H20 179° | 28.99 |